Vibrations, calculated (isolated molecules, harmonic)

**C=CC[C@@H](N)C(=O)NC[S@@](C)=O, C7H14N2O2S**

Frequencies (harmonic, cm-1): 30, 41, 54, 79, 84, 88, 161, 202, 220, 236, 258, 285, 299, 342, 359, 415, 425, 496, 548, 575, 655, 666, 691, 713, 769, 840, 894, 903, 940, 944, 952, 957, 1008, 1021, 1045, 1087, 1106, 1141, 1155, 1206, 1230, 1258, 1280, 1298, 1316, 1325, 1337, 1357, 1411, 1443, 1448, 1460, 1474, 1490, 1548, 1667, 1694, 1736, 3029, 3042, 3049, 3070, 3101, 3136, 3141, 3145, 3156, 3163, 3236, 3498, 3578, 3588
Zero-point energy: 5.864 eV
Entropy at 298.15 K (vibrations below 60 cm^-1 counted as 60): 503.2 J/(mol K)
Rotational constants (GHz): 2.082, 0.338, 0.320

**[SiH3]/C=C/C=C/C=C/S, C6H10SSi**

Frequencies (harmonic, cm-1): 46, 61, 110, 134, 158, 179, 241, 264, 291, 305, 357, 481, 502, 645, 655, 784, 798, 821, 828, 890, 934, 947, 954, 966, 976, 984, 1031, 1146, 1163, 1206, 1261, 1312, 1317, 1328, 1348, 1594, 1648, 1664, 2241, 2246, 2251, 2704, 3118, 3128, 3141, 3147, 3152, 3172
Zero-point energy: 3.635 eV
Entropy at 298.15 K (vibrations below 60 cm^-1 counted as 60): 427.6 J/(mol K)
Rotational constants (GHz): 15.193, 0.288, 0.284